**Computed geometry (isolated molecules, Å, at the energy minimum)**

O=CC(=O)CC(=O)c1cccs1, C8H6O3S:

18
O=CC(=O)CC(=O)c1cccs1 C8H6O3S
H 4.4390 -1.1862 0.0477
H -1.4044 -0.0395 -1.0084
C 1.5030 -0.1356 -1.1723
H -3.9879 -0.1341 1.8302
S 2.3875 -0.5793 1.1953
C -1.2654 0.7290 -0.2469
O -2.8803 -1.4322 0.7279
H 0.8524 0.1296 -1.9917
O -3.0928 1.9887 0.6789
H -0.9883 1.6663 -0.7268
C 1.1159 -0.0929 0.1475
C -0.1754 0.2914 0.7163
C 2.8403 -0.5662 -1.3294
C 3.4337 -0.8397 -0.1242
O -0.3806 0.2775 1.9157
H 3.3387 -0.6727 -2.2795
C -3.1903 -0.3281 1.0973
C -2.5450 0.9240 0.5226

Rotational constants (GHz): 1.989, 0.430, 0.414

O=CCC(=O)C1CC1, C6H8O2:

16
O=CCC(=O)C1CC1 C6H8O2
H 0.0511 -1.7586 0.0579
H 1.7819 -0.1312 1.2540
H -1.8520 -1.8831 -1.5626
H 1.7571 2.4664 1.0158
C 2.2651 1.7421 0.3617
C -0.5482 -0.8711 -0.0801
H -2.3453 0.0309 0.8215
C -1.9799 -0.9005 0.4171
C -1.7155 -0.9487 -1.0420
H -1.9054 -0.0492 -1.6071
H -2.2999 -1.8011 0.9166
C 0.1560 0.4290 0.0063
C 1.6423 0.3729 0.2920
O -0.4203 1.4874 -0.1427
O 3.2639 2.0425 -0.2444
H 2.1492 -0.2276 -0.4638

Rotational constants (GHz): 6.626, 0.989, 0.946

O=CCC(=O)c1ccco1, C7H6O3:

16
O=CCC(=O)c1ccco1 C7H6O3
H -0.2302 0.1494 3.8905
H -0.7072 0.8046 -2.5054
H 0.7878 1.0117 -1.5624
C -0.3616 -0.0042 0.6223
C 0.0378 0.2978 -1.8872
H 1.4864 1.7586 2.5042
C 0.6811 -0.7635 -2.7545
C -0.8476 -0.4524 1.8156
O -1.5907 -1.1739 -0.9725
C -0.1246 0.2406 2.8247
H 0.0553 -1.6482 -2.9525
O 0.6185 0.9244 0.8314
C -0.7189 -0.3551 -0.7507
H -1.6240 -1.1868 1.9322
O 1.7927 -0.6596 -3.2058
C 0.7451 1.0566 2.1700

Rotational constants (GHz): 2.916, 0.809, 0.674

C#C/C(=C/C=C)C(=O)C(=C)C, C10H10O:

21
C#C/C(=C/C=C)C(=O)C(=C)C C10H10O
C -0.3608 -1.7100 0.7004
C 0.9782 -2.2598 0.6909
H 2.2123 2.5070 -0.5336
C -3.2047 0.3713 0.6124
C -2.0546 0.0038 0.5688
C 0.3653 0.6594 0.3964
C 1.1747 2.8220 -0.6282
H -4.2167 0.6891 0.6536
O 1.2967 0.7104 1.1769
H -1.1412 0.5048 -1.8261
H 1.8107 -1.5806 0.5763
H 0.3744 -4.2658 0.9663
C 1.1961 -3.5747 0.8316
H -1.1724 -2.4193 0.8179
C 0.2734 1.6310 -0.7266
H -0.5359 2.0577 -2.6236
C -0.5131 1.3821 -1.7795
H 0.9424 3.4050 0.2625
C -0.6895 -0.4066 0.5476
H 2.1958 -3.9824 0.8216
H 1.0692 3.4557 -1.5054

Rotational constants (GHz): 1.405, 0.825, 0.606

C#C/C(=C\C=C)C(=O)C(=C)C, C10H10O:

21
C#C/C(=C\C=C)C(=O)C(=C)C C10H10O
H -4.6818 -0.7688 1.7490
H 3.0202 -0.8690 -2.0238
H 3.5800 0.8111 -2.0929
H 2.8664 2.1411 -0.2434
H 1.2601 1.8055 0.6027
H -2.2804 -0.5271 2.1805
C 0.4738 -0.2290 -0.9977
C 1.7536 0.5328 -1.0180
C -1.7031 -0.4395 0.0910
C -2.6600 -0.5499 1.1670
H -4.3631 -0.7074 -0.0711
H -2.0755 -0.4730 -0.9258
C -3.9744 -0.6816 0.9381
H 1.1998 -0.3327 3.5973
C -0.3660 -0.3008 0.2500
O 0.0843 -0.7816 -2.0099
H 2.2138 0.2624 -3.0859
C 0.7434 -0.3157 2.6386
C 1.9678 1.5437 -0.1689
C 0.2385 -0.2900 1.5413
C 2.7026 0.1693 -2.1180

Rotational constants (GHz): 1.882, 0.685, 0.541

C#C/C(=C/C=C)C(=O)C(C)(C)C, C11H14O:

26
C#C/C(=C/C=C)C(=O)C(C)(C)C C11H14O
H 2.7832 -1.4887 0.0323
H -3.3562 1.0413 -0.0672
H -2.3788 1.4903 -1.4744
H 3.2275 -3.2027 -1.5710
C 2.3470 -2.9035 -2.1244
C -1.2471 0.7804 0.2359
C -2.4816 0.7763 -0.6614
C 1.5849 -1.8792 -1.7146
H -0.1908 2.2495 1.4663
C -1.4357 -0.2313 1.3673
H 2.5044 1.3688 3.1701
C 1.2184 -0.1141 0.0370
H 2.1107 -3.4550 -3.0220
H -2.6466 -0.2083 -1.0979
C 1.9069 -1.1473 -0.5081
H -1.5492 -1.2418 0.9722
H -0.9225 2.9145 -0.0012
H -1.9410 2.4697 1.3723
C -1.0518 2.1923 0.8048
H -0.6036 -0.2269 2.0678
C 2.1280 0.9406 2.2743
H 0.7222 -1.5770 -2.2887
H -2.3427 0.0167 1.9194
O -0.0519 0.5514 -1.8257
C -0.0280 0.4275 -0.6188
C 1.6944 0.4564 1.2556

Rotational constants (GHz): 1.251, 0.701, 0.527